Computed effects of one substituent (isolated molecules, 298.15 K, ±2 kJ/mol)

Bond dissociation enthalpy:

substituent	molecule	product	bond dissociation enthalpy (kJ/mol)
tert-butyl	CC(CCC(C)(C)C)P(=O)(O)O	C[CH]P(=O)(O)O + [CH2]CC(C)(C)C	361
H	CCC(C)P(=O)(O)O	[CH2]C + C[CH]P(=O)(O)O	361
mercapto	CC(CCS)P(=O)(O)O	C[CH]P(=O)(O)O + [CH2]CS	362
chloro	CC(CCCl)P(=O)(O)O	C[CH]P(=O)(O)O + [CH2]CCl	364
ethynyl	C#CCCC(C)P(=O)(O)O	C#CC[CH2] + C[CH]P(=O)(O)O	370
cyano	CC(CCC#N)P(=O)(O)O	C[CH]P(=O)(O)O + [CH2]CC#N	373
dimethylamino	CC(CCN(C)C)P(=O)(O)O	C[CH]P(=O)(O)O + [CH2]CN(C)C	398

substituent	molecule	product	bond dissociation enthalpy (kJ/mol)
H	NC(=O)CC=C=O	NC(=O)[CH]C=C=O + [H]	339
cyclopropyl	NC(=O)CC(=C=O)C1CC1	NC(=O)[CH]C(=C=O)C1CC1 + [H]	352
propargyl	C#CCC(=C=O)CC(N)=O	C#CCC(=C=O)[CH]C(N)=O + [H]	355
4-aminophenyl	NC(=O)CC(=C=O)c1ccc(N)cc1	NC(=O)[CH]C(=C=O)c1ccc(N)cc1 + [H]	363
propynyl	CC#CC(=C=O)CC(N)=O	CC#CC(=C=O)[CH]C(N)=O + [H]	364
acetoxy	CC(=O)OC(=C=O)CC(N)=O	CC(=O)OC(=C=O)[CH]C(N)=O + [H]	367

Proton affinity:

substituent	molecule	product	proton affinity (kJ/mol)
cyano	N#CCC(N)CCc1ccccc1	N#CCC([NH3+])CCc1ccccc1	925
fluoro	NC(CF)CCc1ccccc1	[NH3+]C(CF)CCc1ccccc1	936
nitro	NC(CCc1ccccc1)C[N+](=O)[O-]	[NH3+]C(CCc1ccccc1)C[N+](=O)[O-]	937
trifluoromethyl	NC(CCc1ccccc1)CC(F)(F)F	[NH3+]C(CCc1ccccc1)CC(F)(F)F	940
chloro	NC(CCl)CCc1ccccc1	[NH3+]C(CCl)CCc1ccccc1	944
bromo	NC(CBr)CCc1ccccc1	[NH3+]C(CBr)CCc1ccccc1	952
H	CC(N)CCc1ccccc1	CC([NH3+])CCc1ccccc1	961
ethynyl	C#CCC(N)CCc1ccccc1	C#CCC([NH3+])CCc1ccccc1	962
acetoxy	CC(=O)OCC(N)CCc1ccccc1	CC(=O)OCC([NH3+])CCc1ccccc1	963
mercapto	NC(CS)CCc1ccccc1	[NH3+]C(CS)CCc1ccccc1	963
methyl	CCC(N)CCc1ccccc1	CCC([NH3+])CCc1ccccc1	966
hydroxy	NC(CO)CCc1ccccc1	[NH3+]C(CO)CCc1ccccc1	967
isopropyl	CC(C)CC(N)CCc1ccccc1	CC(C)CC([NH3+])CCc1ccccc1	968
vinyl	C=CCC(N)CCc1ccccc1	C=CCC([NH3+])CCc1ccccc1	968
methoxy	COCC(N)CCc1ccccc1	COCC([NH3+])CCc1ccccc1	975
tert-butyl	CC(C)(C)CC(N)CCc1ccccc1	CC(C)(C)CC([NH3+])CCc1ccccc1	976
phenyl	NC(CCc1ccccc1)Cc1ccccc1	[NH3+]C(CCc1ccccc1)Cc1ccccc1	980
acetyl	CC(=O)CC(N)CCc1ccccc1	CC(=O)CC([NH3+])CCc1ccccc1	987
acetamido	CC(=O)NCC(N)CCc1ccccc1	CC(=O)NCC([NH3+])CCc1ccccc1	1007
aminomethyl	NCCC(N)CCc1ccccc1	NCCC([NH3+])CCc1ccccc1	1014